**Computed conformers (isolated molecules, atoms numbered as in the SMILES, hydrogens last, ±0.1 kcal/mol)**

COC(=O)[C@H]1CC[C@H](NC(=O)n2c(Br)ccc2C/C=N\O)CO1:

| conformer | shape | energy above the lowest (kcal/mol) |
| --- | --- | --- |
| 1 | C1-O2-C3-O4 1°; O2-C3-C5-C6 -111°; C7-C8-N9-C10 150°; C8-N9-C10-O11 9°; N9-C10-N12-C13 32°; C3 on C5 equatorial; N9 on C8 equatorial | 0.00 |
| 2 | C1-O2-C3-O4 0°; O2-C3-C5-C6 71°; C7-C8-N9-C10 155°; C8-N9-C10-O11 1°; N9-C10-N12-C13 123°; hydrogen bond O21-H···O23 1.89 Å | 1.38 |
| 3 | C1-O2-C3-O4 1°; O2-C3-C5-C6 75°; C7-C8-N9-C10 75°; C8-N9-C10-O11 13°; N9-C10-N12-C13 38° | 2.78 |
| 4 | C1-O2-C3-O4 1°; O2-C3-C5-C6 76°; C7-C8-N9-C10 73°; C8-N9-C10-O11 14°; N9-C10-N12-C13 39° | 3.02 |
| 5 | C1-O2-C3-O4 1°; O2-C3-C5-C6 76°; C7-C8-N9-C10 107°; C8-N9-C10-O11 -6°; N9-C10-N12-C13 -36° | 3.18 |

COC(=O)[C@H]1CC[C@@H](NC(=O)n2c(Br)ccc2C/C=N\O)CO1:

| conformer | shape | energy above the lowest (kcal/mol) |
| --- | --- | --- |
| 1 | C1-O2-C3-O4 0°; O2-C3-C5-C6 -158°; C7-C8-N9-C10 -160°; C8-N9-C10-O11 11°; N9-C10-N12-C13 40°; C3 on C5 axial; N9 on C8 equatorial | 0.00 |
| 2 | C1-O2-C3-O4 1°; O2-C3-C5-C6 -85°; C7-C8-N9-C10 -82°; C8-N9-C10-O11 2°; N9-C10-N12-C13 44°; C3 on C5 equatorial; N9 on C8 axial; hydrogen bond O21-H···O11 1.87 Å | 0.17 |
| 3 | C1-O2-C3-O4 -2°; O2-C3-C5-C6 142°; C7-C8-N9-C10 -148°; C8-N9-C10-O11 0°; N9-C10-N12-C13 -134°; hydrogen bond O21-H···O4 1.85 Å | 0.79 |
| 4 | C1-O2-C3-O4 1°; O2-C3-C5-C6 78°; C7-C8-N9-C10 -72°; C8-N9-C10-O11 -8°; N9-C10-N12-C13 -35° | 3.49 |

CC(=O)CCCCCF:

| conformer | shape | energy above the lowest (kcal/mol) |
| --- | --- | --- |
| 1 | C1-C2-C4-C5 -172°; C2-C4-C5-C6 71°; C4-C5-C6-C7 -179°; C5-C6-C7-C8 -179°; C6-C7-C8-F9 63° | 0.00 |
| 2 | C1-C2-C4-C5 180°; C2-C4-C5-C6 180°; C4-C5-C6-C7 -180°; C5-C6-C7-C8 180°; C6-C7-C8-F9 -180° | 0.86 |
| 3 | C1-C2-C4-C5 -71°; C2-C4-C5-C6 -53°; C4-C5-C6-C7 -58°; C5-C6-C7-C8 -173°; C6-C7-C8-F9 62° | 0.90 |
| 4 | C1-C2-C4-C5 -170°; C2-C4-C5-C6 72°; C4-C5-C6-C7 -179°; C5-C6-C7-C8 68°; C6-C7-C8-F9 176° | 0.92 |
| 5 | C1-C2-C4-C5 170°; C2-C4-C5-C6 -71°; C4-C5-C6-C7 174°; C5-C6-C7-C8 72°; C6-C7-C8-F9 -68° | 1.24 |

CN(c1cccc(S(N)(=O)=O)c1)[C@]1(Cl)CCC[C@H](Cl)C1:

| conformer | shape | energy above the lowest (kcal/mol) |
| --- | --- | --- |
| 1 | C1-N2-C3-C4 127°; C6-C7-S8-N9 90°; C7-S8-N9-H27 -119°; C1-N2-C13-Cl14 66°; N2 on C13 equatorial; Cl14 on C13 axial; Cl19 on C18 equatorial | 0.00 |
| 2 | C1-N2-C3-C4 -126°; C6-C7-S8-N9 -93°; C7-S8-N9-H27 119°; C1-N2-C13-Cl14 -66°; N2 on C13 equatorial; Cl14 on C13 axial; Cl19 on C18 equatorial | 0.08 |
| 3 | C1-N2-C3-C4 -124°; C6-C7-S8-N9 93°; C7-S8-N9-H27 -114°; C1-N2-C13-Cl14 -64°; N2 on C13 equatorial; Cl14 on C13 axial; Cl19 on C18 equatorial | 0.61 |
| 4 | C1-N2-C3-C4 -75°; C6-C7-S8-N9 113°; C7-S8-N9-H27 -110°; C1-N2-C13-Cl14 -64°; N2 on C13 axial; Cl14 on C13 equatorial; Cl19 on C18 axial | 2.21 |
| 5 | C1-N2-C3-C4 -80°; C6-C7-S8-N9 96°; C7-S8-N9-H27 117°; C1-N2-C13-Cl14 -63°; N2 on C13 axial; Cl14 on C13 equatorial; Cl19 on C18 axial | 2.27 |

O=C(O[C@H]1CCCSC1)[C@@]12CCC[C@H]1CCCSC2:

| conformer | shape | energy above the lowest (kcal/mol) |
| --- | --- | --- |
| 1 | O1-C2-O3-C4 -5°; C2-O3-C4-C5 161°; O1-C2-C10-C11 -99°; O3 on C4 equatorial | 0.00 |
| 2 | O1-C2-O3-C4 -3°; C2-O3-C4-C5 160°; O1-C2-C10-C11 -97°; O3 on C4 equatorial | 0.02 |
| 3 | O1-C2-O3-C4 -5°; C2-O3-C4-C5 86°; O1-C2-C10-C11 -97°; O3 on C4 equatorial | 0.29 |
| 4 | O1-C2-O3-C4 0°; C2-O3-C4-C5 76°; O1-C2-C10-C11 -92° | 5.30 |
| 5 | O1-C2-O3-C4 -3°; C2-O3-C4-C5 158°; O1-C2-C10-C11 -91° | 5.77 |

OCC[C@H]1N[C@H]2CCCS[C@H]12:

| conformer | shape | energy above the lowest (kcal/mol) |
| --- | --- | --- |
| 1 | H12-O1-C2-C3 -47°; O1-C2-C3-C4 64°; C2-C3-C4-N5 -50°; N5 on C6 equatorial; C4 on C11 equatorial; hydrogen bond O1-H···N5 1.97 Å | 0.00 |
| 2 | H12-O1-C2-C3 177°; O1-C2-C3-C4 59°; C2-C3-C4-N5 62°; N5 on C6 equatorial; C4 on C11 equatorial | 2.84 |
| 3 | H12-O1-C2-C3 56°; O1-C2-C3-C4 -63°; C2-C3-C4-N5 65°; N5 on C6 equatorial; C4 on C11 equatorial; hydrogen bond O1-H···N5 2.11 Å | 2.85 |
| 4 | H12-O1-C2-C3 65°; O1-C2-C3-C4 59°; C2-C3-C4-N5 64°; N5 on C6 equatorial; C4 on C11 equatorial | 2.91 |
| 5 | H12-O1-C2-C3 -66°; O1-C2-C3-C4 -64°; C2-C3-C4-N5 -175°; N5 on C6 equatorial; C4 on C11 equatorial | 3.63 |